Isomers, calculated (isolated molecules, 298.15 K, machine-learned potential, ±1.1 kJ/mol)

C21H21NO2

isomer	ΔH relative to the lowest isomer listed (kJ/mol)
C[C@H](c1ccccc1)[C@H](Cc1ccccn1)Oc1cccc(O)c1	0.0
C[C@H](c1ccccc1)[C@@H](Cc1ccccn1)Oc1cccc(O)c1	5.1

C14H18O3S

isomer	ΔH relative to the lowest isomer listed (kJ/mol)
C=C[C@H](OC/C=C/S(C)(=O)=O)c1ccc(C)cc1	0.0
C=C[C@H](OC/C=C\S(C)(=O)=O)c1ccc(C)cc1	10.2

C10H16O2S

isomer	ΔH relative to the lowest isomer listed (kJ/mol)
C=C[C@H](C[C@@H](C=C)[S@@](C)=O)[C@@H]1CO1	2.0
C=C[C@H](C[C@@H](C=C)[S@](C)=O)[C@H]1CO1	2.5
C=C[C@H](C[C@@H](C=C)[S@](C)=O)[C@@H]1CO1	0.0
C=C[C@H](C[C@@H](C=C)[S@@](C)=O)[C@H]1CO1	5.0

C14H18N2O4

isomer	ΔH relative to the lowest isomer listed (kJ/mol)
COC(=O)C[C@@H]1CC[C@@H](C(=O)Oc2ccncn2)CC1	0.8
COC(=O)C[C@@H]1CC[C@H](C(=O)Oc2ccncn2)CC1	0.0

C8H12O5S

isomer	ΔH relative to the lowest isomer listed (kJ/mol)
C=C[C@H](OC(=O)C[S@@](C)=O)C(=O)OC	0.9
C=C[C@H](OC(=O)C[S@](C)=O)C(=O)OC	0.0

C9H12F3NO2

isomer	ΔH relative to the lowest isomer listed (kJ/mol)
C=C[C@H](NC(C)=O)OC/C=C/C(F)(F)F	0.0
C=C[C@H](NC(C)=O)OC/C=C\C(F)(F)F	14.5